Conformers, calculated (isolated molecules, atoms numbered as in the SMILES, hydrogens last, ±0.1 kcal/mol)

NCN1CCN(Cl)CC1

{"conformer": "1", "shape": "H10-N1-C2-N3 -72°; N1-C2-N3-C4 -169°; C2 on N3 equatorial; Cl7 on N6 equatorial", "energy_above_the_lowest_kcal_per_mol": 0.00}
{"conformer": "2", "shape": "H10-N1-C2-N3 170°; N1-C2-N3-C4 -67°; C2 on N3 equatorial; Cl7 on N6 equatorial", "energy_above_the_lowest_kcal_per_mol": 0.19}
{"conformer": "3", "shape": "H10-N1-C2-N3 152°; N1-C2-N3-C4 64°; C2 on N3 equatorial; Cl7 on N6 equatorial", "energy_above_the_lowest_kcal_per_mol": 1.17}
{"conformer": "4", "shape": "H10-N1-C2-N3 -49°; N1-C2-N3-C4 169°; C2 on N3 equatorial; Cl7 on N6 axial", "energy_above_the_lowest_kcal_per_mol": 1.47}
{"conformer": "5", "shape": "H10-N1-C2-N3 -61°; N1-C2-N3-C4 -63°; C2 on N3 equatorial; Cl7 on N6 axial", "energy_above_the_lowest_kcal_per_mol": 1.64}

O[N@]1C[C@@H]1C1CCC1

{"conformer": "1", "shape": "H9-O1-N2-C3 -153°; C3-C4-C5-C6 103°", "energy_above_the_lowest_kcal_per_mol": 0.00}
{"conformer": "2", "shape": "H9-O1-N2-C3 -153°; C3-C4-C5-C6 -153°", "energy_above_the_lowest_kcal_per_mol": 0.94}
{"conformer": "3", "shape": "H9-O1-N2-C3 -146°; C3-C4-C5-C6 -20°", "energy_above_the_lowest_kcal_per_mol": 1.96}
{"conformer": "4", "shape": "H9-O1-N2-C3 -152°; C3-C4-C5-C6 96°", "energy_above_the_lowest_kcal_per_mol": 1.97}

C=CCC(CN(C)C)(OC)OC

{"conformer": "1", "shape": "C1-C2-C3-C4 109°; C2-C3-C4-C5 49°; C3-C4-C5-N6 45°; C4-C5-N6-C7 -158°; C3-C4-O9-C10 56°", "energy_above_the_lowest_kcal_per_mol": 0.00}
{"conformer": "2", "shape": "C1-C2-C3-C4 129°; C2-C3-C4-C5 -61°; C3-C4-C5-N6 -89°; C4-C5-N6-C7 -174°; C3-C4-O9-C10 -178°", "energy_above_the_lowest_kcal_per_mol": 0.98}
{"conformer": "3", "shape": "C1-C2-C3-C4 -129°; C2-C3-C4-C5 -75°; C3-C4-C5-N6 167°; C4-C5-N6-C7 -89°; C3-C4-O9-C10 178°", "energy_above_the_lowest_kcal_per_mol": 1.84}
{"conformer": "4", "shape": "C1-C2-C3-C4 -124°; C2-C3-C4-C5 64°; C3-C4-C5-N6 65°; C4-C5-N6-C7 -138°; C3-C4-O9-C10 -61°", "energy_above_the_lowest_kcal_per_mol": 2.66}
{"conformer": "5", "shape": "C1-C2-C3-C4 19°; C2-C3-C4-C5 62°; C3-C4-C5-N6 51°; C4-C5-N6-C7 57°; C3-C4-O9-C10 172°", "energy_above_the_lowest_kcal_per_mol": 3.75}